Enthalpies of isomers of C6H10O2Si, computed (gas phase, 298.15 K, machine-learned potential, ±0.4 kcal/mol)

isomer,ΔH relative to the lowest isomer listed (kcal/mol)
CC(=O)CCC([SiH3])=C=O,0.0
CC#C[SiH2]CC(=O)OC,3.2
COCc1ccc([SiH3])o1,15.4